A molecule relaxed and distorted: calculated positions (Å); atoms in the order of the SMILES, hydrogens last

COc1ccc(COC[C@H]2CO2)cc1

Relaxed:
28
positions
C 2.033 2.327 3.579
O 2.389 1.321 2.651
C 1.371 0.700 1.997
C 0.021 0.983 2.195
C -0.936 0.277 1.472
C -0.576 -0.702 0.554
C -1.635 -1.437 -0.222
O -2.369 -0.585 -1.102
C -1.583 -0.034 -2.137
C -1.150 -1.052 -3.149
C 0.042 -0.821 -3.963
O 0.075 -1.750 -2.878
C 0.780 -0.966 0.361
C 1.748 -0.278 1.076
H 1.495 3.142 3.091
H 1.423 1.921 4.387
H 2.967 2.702 3.985
H -0.294 1.735 2.902
H -1.985 0.500 1.625
H -1.184 -2.262 -0.777
H -2.389 -1.842 0.450
H -0.697 0.470 -1.737
H -2.217 0.707 -2.624
H -1.934 -1.687 -3.547
H 0.618 0.082 -3.804
H 0.111 -1.264 -4.948
H 1.077 -1.709 -0.367
H 2.801 -0.477 0.934

136.6 kcal/mol higher:
28
positions
C 1.959 2.311 3.487
O 2.283 1.453 2.767
C 1.407 0.687 1.952
C 0.021 1.016 2.162
C -0.973 0.237 1.434
C -0.578 -0.724 0.463
C -1.691 -1.463 -0.152
O -2.388 -0.698 -1.144
C -1.642 0.045 -2.131
C -1.264 -1.060 -3.178
C 0.135 -0.699 -3.980
O 0.013 -1.792 -3.008
C 0.783 -0.978 0.398
C 1.713 -0.385 1.165
H 1.606 3.086 3.075
H 1.537 1.995 4.317
H 3.037 2.757 3.977
H -0.430 1.770 2.880
H -1.930 0.494 1.686
H -1.107 -2.339 -0.736
H -2.381 -1.843 0.561
H -0.754 0.479 -1.785
H -2.295 0.764 -2.682
H -1.944 -1.685 -3.583
H 0.548 0.232 -3.895
H 0.083 -1.245 -5.026
H 1.121 -1.817 -0.435
H 2.755 -0.567 0.840